## Computed electron affinities of radicals (gas phase, 298.15 K, ±2 kJ/mol)

{"radical": "COC(=O)C1CC([N+](=O)[O-])C[CH]C1=O", "anion": "COC(=O)C1CC([N+](=O)[O-])C[CH-]C1=O", "electron_affinity_kj_per_mol": 235.0}
{"radical": "COC(=O)[C]1CC([N+](=O)[O-])CCC1=O", "anion": "COC(=O)[C-]1CC([N+](=O)[O-])CCC1=O", "electron_affinity_kj_per_mol": 286.7}